Distorted molecules: calculated positions (Å) and forces (eV/Å, ±0.009); atoms in the order of the SMILES, hydrogens last

O=CCc1cccc([C@@H]2CO2)c1

Energy above the relaxed shape: 10.715 eV

{"atoms": ["O", "C", "C", "C", "C", "C", "C", "C", "C", "C", "O", "C", "H", "H", "H", "H", "H", "H", "H", "H", "H", "H"],
 "positions": [[1.851, -1.466, 3.803], [1.521, -1.675, 2.597], [0.088, -1.217, 1.918], [-0.087, -0.172, 1.08], [0.233, 1.276, 1.345], [0.522, 2.144, 0.558], [0.213, 1.969, -0.667], [-0.002, 0.645, -1.095], [-0.603, 0.268, -2.628], [-1.675, -0.536, -2.773], [-0.46, -1.1, -2.857], [-0.258, -0.595, -0.146], [1.907, -2.02, 1.784], [-0.593, -1.099, 2.986], [-0.368, -2.141, 1.762], [0.739, 1.444, 2.542], [0.943, 3.144, 0.939], [0.281, 2.687, -1.447], [-0.011, 1.056, -3.309], [-2.332, -0.646, -2.258], [-2.117, -0.207, -3.879], [-0.369, -1.354, -0.641]],
 "forces": [[-0.766, -1.335, -4.831], [-4.486, 5.114, 6.766], [-0.694, -2.705, 11.84], [0.88, 4.125, -0.975], [0.423, -10.587, 13.351], [3.712, 11.164, 0.444], [-1.144, -3.852, -9.06], [-4.023, -2.508, -1.664], [8.249, 6.135, 3.812], [6.257, 4.045, -16.075], [1.908, -2.149, -0.2], [2.304, 13.811, -1.484], [4.584, -3.055, -4.033], [1.699, 0.402, -2.137], [-0.5, -1.575, -1.785], [-2.024, -0.691, -3.295], [-0.705, -1.543, -0.704], [0.059, 0.727, -0.412], [-2.147, -2.066, 0.609], [-12.873, -3.261, 11.662], [0.517, -1.481, 2.295], [-1.23, -8.714, -4.127]]}

CP(C)C(=O)/C=C\[C@@H](O)CC(=O)O

Energy above the relaxed shape: 1.447 eV

{"atoms": ["C", "P", "C", "C", "O", "C", "C", "C", "O", "C", "C", "O", "O", "H", "H", "H", "H", "H", "H", "H", "H", "H", "H", "H", "H", "H"],
 "positions": [[1.271, -2.578, -2.353], [1.114, -0.788, -2.795], [-0.584, -0.765, -3.558], [0.64, -0.187, -1.062], [0.866, -0.778, -0.062], [0.081, 1.229, -1.015], [-0.113, 1.959, 0.121], [0.169, 1.493, 1.476], [0.423, 2.665, 2.268], [-0.857, 0.601, 2.054], [-0.49, 0.198, 3.557], [0.331, 0.646, 4.171], [-1.43, -0.761, 3.927], [1.39, -3.165, -3.208], [2.125, -2.666, -1.671], [0.282, -2.862, -1.743], [-0.595, -1.265, -4.486], [-1.348, -1.226, -2.848], [-0.94, 0.239, -3.723], [-0.142, 1.677, -1.952], [-0.475, 2.994, 0.082], [1.195, 0.919, 1.649], [0.642, 2.446, 3.152], [-0.999, -0.284, 1.446], [-1.823, 1.2, 2.082], [-1.122, -0.943, 4.793]],
 "forces": [[-2.216, 1.082, 2.863], [-0.337, -0.246, 0.226], [-0.878, -0.068, 2.356], [-0.554, 2.576, -2.011], [0.506, -1.78, 1.847], [-0.048, -0.183, 1.145], [0.365, -0.516, -1.591], [4.261, -0.691, 2.341], [-1.252, 1.125, -1.543], [-1.59, 0.572, 1.797], [-7.7, -2.905, -7.715], [5.852, 2.639, 5.118], [1.23, 1.251, -0.729], [0.158, -0.99, -1.254], [-0.26, -0.14, -0.245], [2.209, 0.304, -1.376], [0.091, -0.712, -0.987], [0.958, 0.286, -0.958], [0.142, 0.457, -0.109], [-0.174, 0.352, -0.676], [0.124, -0.463, -0.162], [-1.883, 0.701, -1.383], [0.276, -0.698, 0.982], [-0.043, -0.134, 0.083], [0.822, -0.95, 0.185], [-0.057, -0.868, 1.797]]}

COC[C@@H]1CN1[N+](=O)[O-]

Energy above the relaxed shape: 4.537 eV

{"atoms": ["C", "O", "C", "C", "C", "N", "N", "O", "O", "H", "H", "H", "H", "H", "H", "H", "H"],
 "positions": [[0.648, 1.771, -1.311], [0.161, 1.193, -0.207], [-1.139, 0.182, -0.343], [-0.922, -0.816, 0.576], [-0.292, -0.719, 1.738], [0.1, -1.666, 0.866], [1.33, -1.4, 0.043], [1.105, -1.497, -1.074], [2.289, -1.117, 0.849], [1.422, 2.295, -0.933], [0.972, 1.078, -2.065], [-0.208, 2.363, -1.694], [-0.963, -0.133, -1.434], [-1.898, 0.838, -0.455], [-2.142, -1.315, 0.51], [0.459, 0.008, 2.007], [-0.835, -1.26, 2.737]],
 "forces": [[-3.326, -0.371, -2.267], [-2.811, -3.744, 3.534], [7.071, 3.065, -6.437], [-10.074, -1.997, -3.129], [0.874, 0.347, 11.751], [3.061, -4.236, -3.442], [-0.114, 1.313, 8.687], [1.41, -0.328, -4.675], [-1.273, -0.81, -3.688], [2.616, 2.32, 0.408], [0.303, -0.469, -0.593], [0.979, 0.518, -0.667], [-0.332, -0.211, 1.413], [-2.97, 1.614, 1.126], [3.334, 0.625, 0.627], [-0.358, 0.553, -0.169], [1.611, 1.812, -2.483]]}